Computed positions (bohr) and forces (hartree/bohr, ±0.00018), distorted molecules. Atoms in the order of the SMILES, hydrogens last

FC(F)(F)O[C@@H]1C=C[C@@H](Cl)C=C1

Energy above the relaxed shape: 0.3985 hartree

atom x y z Fx Fy Fz
F1 -4.212 1.150 4.917 0.0194 -0.0311 0.0789
C2 -4.889 -0.070 2.968 0.1783 0.2170 -0.1541
F3 -5.930 2.290 1.715 -0.0064 -0.0086 -0.0070
F4 -6.464 -1.495 2.676 -0.1961 -0.1759 0.0375
O5 -3.063 -0.825 1.206 0.0280 0.0043 0.0276
C6 -0.299 0.848 0.790 -0.1447 0.0651 -0.0663
C7 -0.222 1.121 -2.081 -0.0529 0.0435 -0.0177
C8 1.695 0.482 -3.675 -0.0288 -0.0134 0.1083
C9 4.029 -0.879 -2.293 -0.0740 0.0195 -0.0109
Cl10 6.300 1.365 -2.539 0.0501 0.0213 -0.0063
C11 3.715 -1.603 0.455 -0.4113 0.3192 -0.1579
C12 1.235 -0.673 1.956 0.2268 -0.0187 -0.3609
H13 -1.122 2.449 1.855 0.0174 0.0030 -0.0125
H14 -2.220 2.260 -2.879 0.0652 -0.0373 0.0234
H15 1.357 0.927 -5.565 0.0153 -0.0021 -0.0318
H16 4.116 -2.435 -3.532 0.0279 -0.0265 -0.0087
H17 4.706 -2.556 1.105 0.2950 -0.2784 0.1961
H18 1.227 -1.106 3.461 -0.0093 -0.1009 0.3621

C#C[C@H]1CC[C@@H]1c1ccc(C)cc1

Energy above the relaxed shape: 0.0786 hartree

atom x y z Fx Fy Fz
C1 -4.328 5.742 -3.579 -0.0724 0.0343 -0.0122
C2 -2.371 4.816 -3.050 0.0659 -0.0266 0.0050
C3 0.133 3.745 -2.600 0.0198 0.0023 0.0320
C4 2.590 5.625 -2.174 -0.0908 -0.0777 0.0729
C5 3.513 3.805 -0.113 -0.0600 -0.0407 -0.0473
C6 0.655 2.701 0.242 0.0287 0.0492 -0.0231
C7 0.300 -0.048 0.782 -0.0699 0.0368 -0.0530
C8 -1.858 -1.104 -0.481 0.0368 -0.1061 0.0783
C9 -2.396 -3.910 0.215 -0.0130 0.0919 -0.0504
C10 -0.817 -5.093 1.801 0.0317 -0.0199 0.0056
C11 -1.183 -7.798 2.345 -0.0013 -0.0387 0.0190
C12 1.303 -3.839 2.800 0.0239 -0.0666 0.0317
C13 1.829 -1.433 2.331 0.0374 0.0342 0.0104
H14 -6.162 6.620 -3.907 0.0184 -0.0093 0.0022
H15 0.597 2.227 -3.890 -0.0007 -0.0007 -0.0065
H16 1.713 7.213 -1.442 -0.0063 0.0372 0.0172
H17 3.550 5.937 -3.689 0.0649 0.0207 -0.0921
H18 4.245 4.570 1.462 0.0331 0.0248 0.0537
H19 4.574 2.203 -0.868 0.0065 0.0072 0.0006
H20 -0.400 4.131 1.414 0.0082 -0.0228 -0.0007
H21 -3.313 -0.336 -1.538 -0.0141 0.0299 -0.0223
H22 -4.021 -4.813 -0.761 0.0144 0.0041 0.0120
H23 -2.407 -7.912 3.991 -0.0057 -0.0043 0.0029
H24 -2.128 -8.856 0.838 0.0014 0.0066 0.0007
H25 0.482 -8.985 2.923 -0.0078 0.0208 -0.0096
H26 2.780 -4.953 3.963 -0.0317 0.0157 -0.0188
H27 3.585 -0.616 3.150 -0.0173 -0.0022 -0.0083